Calculated heats of reaction (isolated molecules, 298.15 K, ±1 kcal/mol)

{"reaction": "NNc1cc(O)cc(C=Cc2nnn[nH]2)c1S(N)(=O)=O + chlorine (ClCl) -> NNc1cc(O)c(Cl)c(C=Cc2nnn[nH]2)c1S(N)(=O)=O + hydrogen chloride (Cl)", "type": "chlorination of the aromatic ring", "heat_of_reaction_kcal_per_mol": -25.0}
{"reaction": "NNc1cc(O)cc(C=Cc2nnn[nH]2)c1S(N)(=O)=O + bromine (BrBr) -> NNc1cc(O)cc(C(Br)C(Br)c2nnn[nH]2)c1S(N)(=O)=O", "type": "addition of bromine to the C=C bond", "heat_of_reaction_kcal_per_mol": -20.9}
{"reaction": "NNc1cc(O)cc(C=Cc2nnn[nH]2)c1S(N)(=O)=O + water (O) -> NNc1cc(O)cc(CC(O)c2nnn[nH]2)c1S(N)(=O)=O", "type": "addition of water to the C=C bond", "heat_of_reaction_kcal_per_mol": -7.5}
{"reaction": "NNc1cc(O)cc(C=Cc2nnn[nH]2)c1S(N)(=O)=O + hydrogen ([H][H]) -> NNc1cc(O)cc(CCc2nnn[nH]2)c1S(N)(=O)=O", "type": "hydrogenation of the C=C bond", "heat_of_reaction_kcal_per_mol": -28.1}
{"reaction": "NNc1cc(O)on1 + chlorine (ClCl) -> NNc1noc(O)c1Cl + hydrogen chloride (Cl)", "type": "chlorination of the aromatic ring", "heat_of_reaction_kcal_per_mol": -24.1}
{"reaction": "NNc1cc(O)on1 + nitric acid (O[N+](=O)[O-]) -> NNc1noc(O)c1[N+](=O)[O-] + water (O)", "type": "nitration of the aromatic ring with nitric acid", "heat_of_reaction_kcal_per_mol": -32.6}